# Heats of reaction (calculated, isolated molecules, 298.15 K, ±0.5 kcal/mol)

reaction: reaction enthalpy (kcal/mol); ΔG (kcal/mol); log10 K
- NCCC=CS + Br (hydrogen bromide) -> NCCC(Br)CS: -16.4; -6.1; 4.5
- NC(O)C(=O)OCC=O + C (methane) -> CC(N)O + O=CCOC=O: 6.5; 4.7; -3.5